# Reaction energies, computed (gas phase, 298.15 K, machine-learned potential, ±0.02 eV)

reaction: type | reaction enthalpy (eV) | ΔG (eV)
- CN=C1CC1C1CC1 + O (water) ⇌ O=C1CC1C1CC1 + CN (methylamine): reverse of the imine formation with methylamine | 0.247 | 0.192
- O=C1CC1C1CC1Cl + Cl (hydrogen chloride) ⇌ O=C1CC1C1CC1 + ClCl (chlorine): reverse of the chlorination of a saturated carbon | 1.212 | 1.193
- O=C1C(Cl)C1C1CC1 + Cl (hydrogen chloride) ⇌ O=C1CC1C1CC1 + ClCl (chlorine): reverse of the chlorination of a saturated carbon | 1.084 | 1.075
- CC(C)C1CC1=O ⇌ O=C1CC1C1CC1 + [H][H] (hydrogen): reverse of the opening of the three-membered ring with hydrogen | 1.645 | 1.305